Calculated bond strengths (gas phase, 298.15 K, from a machine-learned potential, ±2 kJ/mol)

C#Cc1cc(NC(C)=O)no1

bond: radicals formed | bond dissociation enthalpy (kJ/mol)
C-C: [C]#C + CC(=O)Nc1c[c]on1 | 603.1
C-N: C#Cc1c[c]no1 + CC([NH])=O | 485.8
C-N: C#Cc1cc([NH])no1 + C[C]=O (acetyl radical) | 364.5
C-C: C#Cc1cc(N[C]=O)no1 + [CH3] (methyl radical) | 376.3
C-H: [C]#Cc1cc(NC(C)=O)no1 + [H] (hydrogen atom) | 549.0
C-H: C#Cc1[c]c(NC(C)=O)no1 + [H] (hydrogen atom) | 513.2
N-H: C#Cc1cc([N]C(C)=O)no1 + [H] (hydrogen atom) | 430.3
C-H: C#Cc1cc(NC([CH2])=O)no1 + [H] (hydrogen atom) | 410.5

C#Cc1cc(S(C)(=O)=O)no1

C-C: [C]#C + CS(=O)(=O)c1c[c]on1 | 605.5
C-S: C#Cc1c[c]no1 + C[S](=O)=O | 340.3
C-S: C#Cc1cc([S](=O)=O)no1 + [CH3] (methyl radical) | 318.4
C-H: [C]#Cc1cc(S(C)(=O)=O)no1 + [H] (hydrogen atom) | 556.3
C-H: C#Cc1[c]c(S(C)(=O)=O)no1 + [H] (hydrogen atom) | 518.7
C-H: C#Cc1cc(S([CH2])(=O)=O)no1 + [H] (hydrogen atom) | 440.3